Computed isomers (gas phase, 298.15 K, machine-learned potential, ±1.5 kJ/mol):

C4H9NO3:

isomer,relative enthalpy (kJ/mol)
CC[C@H](C)O[N+](=O)[O-],384.8
N[C@](O)(CO)[C@H]1CO1,148.4
N[C@H](O)[C@@H](O)CC=O,51.9
COC(=O)[C@](C)(N)O,5.6
CO[C@H](O)CC(N)=O,0.0

C12H13ClFN3O6S:

isomer,relative enthalpy (kJ/mol)
COc1c(F)nnc([N+](=O)[O-])c1O[C@H]1[C@H](Cl)CCSC[C@@H]1C(=O)O,12.4
COc1c(F)nnc([N+](=O)[O-])c1O[C@@H]1[C@H](C(=O)O)CSCC[C@H]1Cl,5.6
COc1c(F)nnc([N+](=O)[O-])c1O[C@H]1[C@H](C(=O)O)CSCC[C@H]1Cl,4.2
COc1c(F)nnc([N+](=O)[O-])c1O[C@H]1[C@@H](Cl)CCSC[C@H]1C(=O)O,0.0

C7H9N3O3:

isomer,relative enthalpy (kJ/mol)
N[C@](O)(C[N+](=O)[O-])c1ccncc1,344.6
COC(=O)c1c[nH]c(NC(C)=O)n1,0.5
CC(=O)Nc1nc(OC(C)=O)c[nH]1,0.0